Enthalpies of isomers of C11H10N2O3 (computed, isolated molecules, 298.15 K, ±0.03 eV)

isomer: enthalpy above the lowest of these (eV)
CC(=O)Nc1occ2nccc(C(C)=O)c12: 0.000
COC(=O)N(O)c1cc2ccccc2cn1: 0.555
O=C(O)c1ccncc1C#CN1CCOC1: 1.747
CCOc1c([N+](=O)[O-])ccc2cnccc12: 2.613